Computed enthalpies of homolysis of CS(=O)(=O)CC=CCC=[N+]=[N-] (isolated molecules, 298.15 K, machine-learned potential, ±0.5 kcal/mol):

bond: radicals formed, enthalpy of homolysis (kcal/mol)
C-S: [CH3] + [N-]=[N+]=CCC=CC[S](=O)=O, 73.1
C-S: C[S](=O)=O + [CH2]C=CCC=[N+]=[N-], 59.2
C-C: [CH2]S(C)(=O)=O + [CH]=CCC=[N+]=[N-], 106.0
C-C: [CH]=CCS(C)(=O)=O + [CH2]C=[N+]=[N-], 83.9
C-C: [CH2]C=CCS(C)(=O)=O + [CH]=[N+]=[N-], 71.6
C-H: [CH2]S(=O)(=O)CC=CCC=[N+]=[N-] + [H], 104.8
C-H: CS(=O)(=O)[CH]C=CCC=[N+]=[N-] + [H], 88.4
C-H: CS(=O)(=O)C[C]=CCC=[N+]=[N-] + [H], 109.8
C-H: CS(=O)(=O)CC=[C]CC=[N+]=[N-] + [H], 109.6
C-H: CS(=O)(=O)CC=C[CH]C=[N+]=[N-] + [H], 73.4
C-H: CS(=O)(=O)CC=CC[C]=[N+]=[N-] + [H], 96.4